Conformers (computed, gas phase, atoms numbered as in the SMILES, hydrogens last, ±0.004 eV)

**C[P@@](C/C=C/Cl)[C@@](C)(COCN)c1cccc(Cl)c1CN**

| conformer | shape | energy above the lowest (eV) |
| --- | --- | --- |
| 1 | C1-P2-C3-C4 -156°; P2-C3-C4-C5 -119°; C1-P2-C7-C8 -31°; P2-C7-C9-O10 -171°; C7-C9-O10-C11 -105° | 0.000 |
| 2 | C1-P2-C3-C4 -170°; P2-C3-C4-C5 -129°; C1-P2-C7-C8 -33°; P2-C7-C9-O10 -174°; C7-C9-O10-C11 -144° | 0.064 |
| 3 | C1-P2-C3-C4 18°; P2-C3-C4-C5 -110°; C1-P2-C7-C8 -57°; P2-C7-C9-O10 168°; C7-C9-O10-C11 179° | 0.140 |
| 4 | C1-P2-C3-C4 17°; P2-C3-C4-C5 113°; C1-P2-C7-C8 -40°; P2-C7-C9-O10 176°; C7-C9-O10-C11 -160° | 0.184 |
| 5 | C1-P2-C3-C4 -179°; P2-C3-C4-C5 80°; C1-P2-C7-C8 71°; P2-C7-C9-O10 -177°; C7-C9-O10-C11 177° | 0.214 |

**C[P@@](C/C=C/Cl)[C@](C)(COCN)c1cccc(Cl)c1CN**

| conformer | shape | energy above the lowest (eV) |
| --- | --- | --- |
| 1 | C1-P2-C3-C4 -154°; P2-C3-C4-C5 -110°; C1-P2-C7-C8 81°; P2-C7-C9-O10 -54°; C7-C9-O10-C11 179° | 0.000 |
| 2 | C1-P2-C3-C4 -70°; P2-C3-C4-C5 -107°; C1-P2-C7-C8 84°; P2-C7-C9-O10 -56°; C7-C9-O10-C11 -178° | 0.052 |
| 3 | C1-P2-C3-C4 -82°; P2-C3-C4-C5 112°; C1-P2-C7-C8 -70°; P2-C7-C9-O10 179°; C7-C9-O10-C11 176° | 0.121 |
| 4 | C1-P2-C3-C4 180°; P2-C3-C4-C5 107°; C1-P2-C7-C8 44°; P2-C7-C9-O10 59°; C7-C9-O10-C11 174° | 0.182 |
| 5 | C1-P2-C3-C4 -77°; P2-C3-C4-C5 113°; C1-P2-C7-C8 72°; P2-C7-C9-O10 177°; C7-C9-O10-C11 -177° | 0.229 |